## Reaction energies (computed, gas phase, 298.15 K, ±2 kJ/mol)

reaction                                                                                     reaction enthalpy (kJ/mol)  ΔG (kJ/mol)
CCc1csc(C)n1 + chlorine (ClCl) ⇌ Cc1nc(CCCl)cs1 + hydrogen chloride (Cl)                     -120.3                      -118.8
CCc1csc(C)n1 + methane (C) ⇌ ethane (CC) + Cc1csc(C)n1                                       10.9                        7.5
C=CCCCCC1CC1 + chlorine (ClCl) ⇌ C=CCCCCC1(Cl)CC1 + hydrogen chloride (Cl)                   -128.4                      -124.7
C=CCCCCC1CC1 + water (O) ⇌ CC(O)CCCCC1CC1                                                    -49.9                       -1.3
ClCCCC1CC1 + hydrogen ([H][H]) ⇌ CC(C)CCCCl                                                  -154.1                      -121.2
ClCCCC1CC1 + chlorine (ClCl) ⇌ ClCCCC1(Cl)CC1 + hydrogen chloride (Cl)                       -130.6                      -126.5
CCCCCCCC=O + hydrogen peroxide (OO) ⇌ CCCCCCCC(=O)O + water (O)                              -369.3                      -362.4
CCCCCCCC=O + chlorine (ClCl) ⇌ CCCCC(Cl)CCC=O + hydrogen chloride (Cl)                       -136.3                      -129.5
O=Cc1nnsn1 + water (O) ⇌ OC(O)c1nnsn1                                                        -37.9                       9.1
O=Cc1nnsn1 + hydrogen ([H][H]) ⇌ OCc1nnsn1                                                   -90.6                       -55.2
2-fluorofuran (Fc1ccco1) + nitric acid (O[N+](=O)[O-]) ⇌ O=[N+]([O-])c1ccc(F)o1 + water (O)  -102.0                      -96.7
2-fluorofuran (Fc1ccco1) + chlorine (ClCl) ⇌ Fc1ccc(Cl)o1 + hydrogen chloride (Cl)           -106.2                      -104.5
Fc1cc([SiH3])on1 + chlorine (ClCl) ⇌ Fc1noc([SiH3])c1Cl + hydrogen chloride (Cl)             -97.4                       -96.5
Fc1cc([SiH3])on1 + nitric acid (O[N+](=O)[O-]) ⇌ O=[N+]([O-])c1c(F)noc1[SiH3] + water (O)    -92.0                       -84.4
N#Cc1ccc(N)o1 + water (O) ⇌ NC(=O)c1ccc(N)o1                                                 -88.2                       -42.0
N#Cc1ccc(N)o1 + chlorine (ClCl) ⇌ N#Cc1cc(Cl)c(N)o1 + hydrogen chloride (Cl)                 -108.1                      -106.4